## Conformers, calculated (gas phase, atoms numbered as in the SMILES, hydrogens last, from a machine-learned potential, ±0.004 eV)

### CC(C)(C)C1CCN(S)CC1

conformer: shape | relative energy (eV)
1: C1-C2-C5-C6 -177°; C7-N8-S9-H26 64°; C2 on C5 equatorial; S9 on N8 equatorial | 0.000
2: C1-C2-C5-C6 -176°; C7-N8-S9-H26 -66°; C2 on C5 equatorial; S9 on N8 axial | 0.076
3: C1-C2-C5-C6 -56°; C7-N8-S9-H26 -116°; C2 on C5 equatorial; S9 on N8 equatorial | 0.116
4: C1-C2-C5-C6 -58°; C7-N8-S9-H26 117°; C2 on C5 equatorial; S9 on N8 axial | 0.146
5: C1-C2-C5-C6 53°; C7-N8-S9-H26 -64° | 0.248

### C=CO[C@@H](C=O)/C=C\C(C)C

1: C1-C2-O3-C4 0°; C2-O3-C4-C5 69°; O3-C4-C5-O6 -151°; O3-C4-C7-C8 161°; C7-C8-C9-C10 -125° | 0.000
2: C1-C2-O3-C4 0°; C2-O3-C4-C5 70°; O3-C4-C5-O6 -147°; O3-C4-C7-C8 -37°; C7-C8-C9-C10 -135° | 0.082
3: C1-C2-O3-C4 4°; C2-O3-C4-C5 166°; O3-C4-C5-O6 -146°; O3-C4-C7-C8 -39°; C7-C8-C9-C10 -128° | 0.093
4: C1-C2-O3-C4 -2°; C2-O3-C4-C5 76°; O3-C4-C5-O6 9°; O3-C4-C7-C8 148°; C7-C8-C9-C10 -122° | 0.102

### C=C(CO/C=C/C(N)=O)c1ccc(C)cc1

1: C1-C2-C3-O4 -124°; C2-C3-O4-C5 -177°; C3-O4-C5-C6 0°; C5-C6-C7-N8 180°; C6-C7-N8-H23 172° | 0.000
2: C1-C2-C3-O4 102°; C2-C3-O4-C5 179°; C3-O4-C5-C6 0°; C5-C6-C7-N8 -179°; C6-C7-N8-H23 -12° | 0.001
3: C1-C2-C3-O4 -1°; C2-C3-O4-C5 -180°; C3-O4-C5-C6 -1°; C5-C6-C7-N8 179°; C6-C7-N8-H23 -15° | 0.005
4: C1-C2-C3-O4 13°; C2-C3-O4-C5 79°; C3-O4-C5-C6 -5°; C5-C6-C7-N8 179°; C6-C7-N8-H23 176° | 0.005
5: C1-C2-C3-O4 -107°; C2-C3-O4-C5 69°; C3-O4-C5-C6 -179°; C5-C6-C7-N8 -179°; C6-C7-N8-H23 171° | 0.027